# Calculated bonds broken and formed (gas phase, 298.15 K, bond dissociation enthalpies in kJ/mol, machine-learned potential, ±2 kJ/mol)

C=CCC(N)CC#N + ClCl → Cl + C=CCC(N)C(Cl)C#N
Broken: H-C in C=CCC(N)CC#N 393, Cl-Cl in ClCl 242
Formed: H-Cl in Cl 431, C-Cl in C=CCC(N)C(Cl)C#N 307
ΔH = 635 - 738 = -103 kJ/mol